**Computed electron affinities of radicals (gas phase, 298.15 K, ±1.9 kJ/mol)**

| radical | anion | electron affinity (kJ/mol) |
| --- | --- | --- |
| CC(C[NH])C[N+](=O)[O-] | CC(C[NH-])C[N+](=O)[O-] | 130.7 |
| CSc1c[nH]c([S])n1 | CSc1c[nH]c([S-])n1 | 237.1 |
| CSC1=C[N]C(S)=N1 | CSc1c[n-]c(S)n1 | 238.7 |
| COc1nccc([O])n1 | COc1nccc([O-])n1 | 325.9 |